Computed tautomers (isolated molecules, 298.15 K, ±0.4 kcal/mol)

tautomer A,tautomer B,ΔH (A to B) (kcal/mol),ΔG (A to B) (kcal/mol),B at equilibrium (%)
CP(C)C1CNC1=O,CP(C)C1CN=C1O,16.3,16.6,<1
CP(C)C1CNC1=O,CP(C)C1=C(O)NC1,30.9,30.7,<1